Binding of pairs of molecules, calculated (gas phase, best geometry found, against the relaxed molecules far apart, ±0.4 kJ/mol)

| pair | energy gained on contact (kJ/mol) |
| --- | --- |
| C[C@@H](Cl)[C@@H]1CO1 with CC (ethane) | 9 |
| c1ccccc1 (benzene) with N#Cc1ccccc1 (benzonitrile) | 19 |
| C#CCF with C1CCOC1 (tetrahydrofuran) | 20 |
| C=C=CC#N with C=O (formaldehyde) | 21 |
| FC[C@@H]1CCO1 with CC(=O)O (acetic acid) | 21 |
| C[C@@H](O)CO with COC (dimethyl ether) | 28 |
| C/N=C(/C)OC with ClC(Cl)Cl (chloroform) | 31 |
| O=CCO with Oc1ccccc1 (phenol) | 34 |